# Computed electron affinities of radicals (isolated molecules, 298.15 K, ±2 kJ/mol)

radical	anion	electron affinity (kJ/mol)
CN(C)C1CCC(=O)[C](C2CC2)C1	CN(C)C1CCC(=O)[C-](C2CC2)C1	147.3
CN(C)C1C[CH]C(=O)C(C(C)(C)C)C1	CN(C)C1C[CH-]C(=O)C(C(C)(C)C)C1	163.5
CN(C)C1CCC(=O)[C](C(C)(C)C)C1	CN(C)C1CCC(=O)[C-](C(C)(C)C)C1	166.3
CN(C)C1C[CH]C(=O)C(C2CC2)C1	CN(C)C1C[CH-]C(=O)C(C2CC2)C1	168.9
CN(C)C1C[CH]C(=O)C(CO)C1	CN(C)C1C[CH-]C(=O)C(CO)C1	193.3
CN(C)C1C[CH]C(=O)C(C(F)(F)F)C1	CN(C)C1C[CH-]C(=O)C(C(F)(F)F)C1	196.6
CN(C)C1CCC(=O)[C](CO)C1	CN(C)C1CCC(=O)[C-](CO)C1	199.4
CN(C)C1C[CH]C(=O)C(C=O)C1	CN(C)C1C[CH-]C(=O)C(C=O)C1	202.4
CN(C)C1CCC(=O)C(C[O])C1	CN(C)C1CCC(=O)C(C[O-])C1	228.6
CN(C)C1CCC(=O)[C](C(F)(F)F)C1	CN(C)C1CCC(=O)[C-](C(F)(F)F)C1	241.4
CN(C)C1CCC(=O)[C](C=O)C1	CN(C)C1CCC(=O)[C-](C=O)C1	257.3
CN(C)C1CCC(=O)[C](C(=O)O)C1	CN(C)C1CCC(=O)[C-](C(=O)O)C1	291.3
CN(C)C1CCC(=O)C(C([O])=O)C1	CN(C)C1CCC(=O)C(C(=O)[O-])C1	374.4